Vibrations, computed (gas phase, harmonic)

N[C@@H](CC=O)CCc1ccccc1, C11H15NO:

Harmonic vibrations (cm^-1): 21, 40, 55, 92, 150, 154, 177, 229, 277, 316, 368, 375, 411, 449, 458, 502, 582, 629, 678, 710, 736, 762, 775, 835, 857, 895, 911, 927, 965, 968, 986, 1004, 1005, 1019, 1049, 1057, 1086, 1112, 1150, 1173, 1186, 1199, 1222, 1234, 1268, 1278, 1320, 1332, 1356, 1370, 1383, 1402, 1422, 1432, 1451, 1478, 1487, 1503, 1534, 1632, 1654, 1663, 1777, 2926, 2988, 3019, 3027, 3042, 3061, 3075, 3087, 3165, 3167, 3186, 3195, 3208, 3506, 3586
Zero-point energy: 6.557 eV
Entropy at 298.15 K (vibrations below 60 cm^-1 counted as 60): 469.5 J/(mol K)
Rotational constants (GHz): 1.334, 0.425, 0.392

NC[C@@H](CC=O)C1CC1, C7H13NO:

Harmonic vibrations (cm^-1): 62, 80, 122, 136, 169, 198, 233, 266, 295, 412, 440, 474, 695, 765, 769, 807, 837, 864, 883, 927, 950, 981, 1001, 1047, 1062, 1074, 1082, 1104, 1152, 1161, 1205, 1223, 1238, 1272, 1288, 1335, 1362, 1392, 1422, 1426, 1437, 1445, 1474, 1518, 1523, 1660, 1780, 2909, 2984, 2999, 3025, 3068, 3109, 3136, 3142, 3184, 3224, 3237, 3502, 3590
Zero-point energy: 5.279 eV
Entropy at 298.15 K (vibrations below 60 cm^-1 counted as 60): 412.9 J/(mol K)
Rotational constants (GHz): 1.900, 1.298, 0.944

NC[C@@H](CC=O)CC(F)(F)F, C6H10F3NO:

Harmonic vibrations (cm^-1): 49, 60, 104, 122, 139, 182, 220, 245, 251, 278, 329, 376, 435, 542, 545, 580, 670, 708, 735, 832, 847, 871, 914, 934, 972, 1028, 1065, 1086, 1132, 1147, 1196, 1222, 1238, 1286, 1301, 1321, 1350, 1393, 1398, 1415, 1425, 1430, 1452, 1490, 1524, 1670, 1779, 2930, 3018, 3038, 3059, 3066, 3076, 3114, 3119, 3524, 3605
Zero-point energy: 4.515 eV
Entropy at 298.15 K (vibrations below 60 cm^-1 counted as 60): 446.2 J/(mol K)
Rotational constants (GHz): 1.893, 0.604, 0.547

NC[C@@H](CC=O)Cc1ccc(F)cc1, C11H14FNO:

Harmonic vibrations (cm^-1): 24, 52, 66, 94, 135, 141, 169, 197, 231, 253, 288, 356, 371, 408, 424, 429, 476, 507, 595, 646, 686, 720, 730, 775, 824, 835, 846, 858, 876, 896, 956, 966, 981, 986, 1013, 1035, 1067, 1105, 1111, 1135, 1177, 1181, 1216, 1233, 1252, 1265, 1313, 1319, 1330, 1336, 1346, 1378, 1411, 1424, 1429, 1449, 1456, 1499, 1520, 1552, 1642, 1659, 1660, 1774, 2919, 2978, 3020, 3027, 3044, 3062, 3069, 3110, 3176, 3180, 3212, 3214, 3508, 3596
Zero-point energy: 6.336 eV
Entropy at 298.15 K (vibrations below 60 cm^-1 counted as 60): 487.4 J/(mol K)
Rotational constants (GHz): 1.068, 0.398, 0.328

NC[C@@H](CC=O)Oc1ccccc1, C10H13NO2:

Harmonic vibrations (cm^-1): 35, 54, 68, 85, 97, 198, 213, 229, 264, 312, 338, 366, 420, 492, 511, 525, 556, 618, 624, 704, 764, 812, 828, 838, 877, 902, 912, 978, 979, 987, 997, 1016, 1047, 1058, 1088, 1100, 1120, 1164, 1171, 1177, 1200, 1250, 1273, 1315, 1321, 1338, 1355, 1367, 1398, 1425, 1436, 1479, 1491, 1518, 1532, 1637, 1652, 1672, 1766, 2967, 3015, 3056, 3072, 3103, 3136, 3184, 3191, 3205, 3212, 3219, 3505, 3595
Zero-point energy: 5.915 eV
Entropy at 298.15 K (vibrations below 60 cm^-1 counted as 60): 467.3 J/(mol K)
Rotational constants (GHz): 1.845, 0.412, 0.362

NC[C@@H](CC=O)c1ccc(N)cc1, C10H14N2O:

Harmonic vibrations (cm^-1): 40, 56, 79, 110, 147, 168, 207, 220, 264, 269, 290, 313, 383, 417, 423, 473, 534, 601, 636, 650, 666, 729, 758, 808, 830, 836, 849, 877, 892, 930, 954, 972, 982, 1034, 1037, 1087, 1109, 1133, 1147, 1180, 1201, 1220, 1237, 1286, 1305, 1325, 1340, 1354, 1363, 1412, 1414, 1425, 1450, 1472, 1518, 1559, 1631, 1654, 1657, 1675, 1778, 2920, 2998, 3026, 3053, 3069, 3098, 3163, 3168, 3181, 3192, 3504, 3565, 3592, 3667
Zero-point energy: 6.234 eV
Entropy at 298.15 K (vibrations below 60 cm^-1 counted as 60): 471.9 J/(mol K)
Rotational constants (GHz): 1.827, 0.390, 0.379